Computed proton affinities (isolated molecules, 298.15 K, machine-learned potential, ±2 kJ/mol)

C#CC1CC(Cc2ccccc2)OC1=O

ion formed                   atom  proton affinity (kJ/mol)
C#CC1CC(Cc2ccccc2)OC1=[OH+]  O     862
C#CC1CC(Cc2ccccc2)[OH+]C1=O  O     786

C#CC1CC(Cl)OC1=O

ion formed            atom  proton affinity (kJ/mol)
C#CC1CC(Cl)OC1=[OH+]  O     804

C#CC1CC(F)C(=O)O1

ion formed             atom  proton affinity (kJ/mol)
C#CC1CC(F)C(=[OH+])O1  O     805
C#CC1CC(F)C(=O)[OH+]1  O     729